Proton affinities (calculated, isolated molecules, 298.15 K, ±0.5 kcal/mol):

**NCc1cnccc1C(=O)O**

| ion formed | atom | proton affinity (kcal/mol) |
| --- | --- | --- |
| [NH3+]Cc1cnccc1C(=O)O | N | 224.0 |
| NCc1c[nH+]ccc1C(=O)O | N | 222.2 |

**CCCC(=O)N(C)CCC(C)=O**

| ion formed | atom | proton affinity (kcal/mol) |
| --- | --- | --- |
| CCCC(=[OH+])N(C)CCC(C)=O | O | 229.2 |

**NCC1CC(C=O)C(=O)O1**

| ion formed | atom | proton affinity (kcal/mol) |
| --- | --- | --- |
| [NH3+]CC1CC(C=O)C(=O)O1 | N | 219.7 |
| NCC1CC(C=O)C(=[OH+])O1 | O | 205.6 |

**CC(C)c1[nH]c2cc(O)c(C(C)C3CCCC3)cc2c1C(F)(F)F**

| ion formed | atom | proton affinity (kcal/mol) |
| --- | --- | --- |
| CC(C)c1[nH]c2cc([OH2+])c(C(C)C3CCCC3)cc2c1C(F)(F)F | O | 190.9 |

**CC(=O)NCCC(O)CS**

| ion formed | atom | proton affinity (kcal/mol) |
| --- | --- | --- |
| CC(=[OH+])NCCC(O)CS | O | 223.1 |
| CC(=O)NCCC(O)C[SH2+] | S | 205.3 |

**C#Cc1cc(CO)cc(C(C)=O)c1**

| ion formed | atom | proton affinity (kcal/mol) |
| --- | --- | --- |
| C#Cc1cc(CO)cc(C(C)=[OH+])c1 | O | 206.8 |
| C#Cc1cc(C[OH2+])cc(C(C)=O)c1 | O | 188.4 |